# Calculated bonds broken and formed (isolated molecules, 298.15 K, bond dissociation enthalpies in kJ/mol, machine-learned potential, ±1.8 kJ/mol)

OB(O)C=CBr + [H][H] → C=CB(O)O + Br: ΔH -47.9 kJ/mol
  broken: C-Br in OB(O)C=CBr 333.2, H-H in [H][H] 435.4
  formed: C-H in C=CB(O)O 451.8, Br-H in Br 364.7

CC(=O)OC=CC#N + [H][H] → N#CC=CO + CC=O: ΔH 10.1 kJ/mol
  broken: O-C in CC(=O)OC=CC#N 312.4, H-H in [H][H] 435.4
  formed: O-H in N#CC=CO 364.8, C-H in CC=O 372.9